Calculated tautomers (isolated molecules, 298.15 K, machine-learned potential, ±0.5 kcal/mol)

| tautomer A | tautomer B | ΔH (A to B) (kcal/mol) | ΔG (A to B) (kcal/mol) |
| --- | --- | --- | --- |
| N=C(O)c1ccc(Br)nn1 | NC(=O)c1ccc(Br)nn1 | -11.9 | -12.5 |